# Calculated reaction thermochemistry (gas phase, 298.15 K, ±0.6 kcal/mol)

reaction	type	ΔH (kcal/mol)	ΔG (kcal/mol)	log10 K
CSC1CCCCSC1 + ClCl ⇌ CSC1(Cl)CCCCSC1 + Cl	chlorination of a saturated carbon	-31.2	-30.1	22.1
CSC1CCCCSC1 + OO ⇌ CS(=O)C1CCCCSC1 + O	oxidation of the sulfur atom with hydrogen peroxide	-52.1	-50.5	37.0
CSC1CCCCSC1 + OO ⇌ CSC1CCCCS(=O)C1 + O	oxidation of the sulfur atom with hydrogen peroxide	-51.4	-50.1	36.7
CSC1CCCCSC1 + ClCl ⇌ ClCSC1CCCCSC1 + Cl	chlorination of a saturated carbon	-27.6	-26.7	19.6
CSC1CCCS1 + OO ⇌ CS(=O)C1CCCS1 + O	oxidation of the sulfur atom with hydrogen peroxide	-54.3	-52.7	38.6
CSC1CCCS1 + OO ⇌ CSC1CCCS1=O + O	oxidation of the sulfur atom with hydrogen peroxide	-52.0	-50.8	37.3
CSC1CCCS1 + ClCl ⇌ CSC1CC(Cl)CS1 + Cl	chlorination of a saturated carbon	-29.8	-29.3	21.5
CSC1CCCS1 + ClCl ⇌ CSC1CCC(Cl)S1 + Cl	chlorination of a saturated carbon	-30.3	-29.4	21.5